Conformers, computed (gas phase, atoms numbered as in the SMILES, hydrogens last, ±0.1 kcal/mol):

O=N[C@@H](CS)C1CCC1

conformer  shape                                                                    ΔE (kcal/mol)
1          O1-N2-C3-C4 140°; N2-C3-C4-S5 -68°; C3-C4-S5-H13 65°; N2-C3-C6-C7 69°    0.00
2          O1-N2-C3-C4 135°; N2-C3-C4-S5 -66°; C3-C4-S5-H13 -64°; N2-C3-C6-C7 174°  0.62
3          O1-N2-C3-C4 137°; N2-C3-C4-S5 65°; C3-C4-S5-H13 -58°; N2-C3-C6-C7 72°    0.66
4          O1-N2-C3-C4 138°; N2-C3-C4-S5 -68°; C3-C4-S5-H13 66°; N2-C3-C6-C7 71°    0.83
5          O1-N2-C3-C4 137°; N2-C3-C4-S5 -65°; C3-C4-S5-H13 67°; N2-C3-C6-C7 56°    1.30

CCO[C@@H]1C[C@]1(Cl)Sc1cnccn1

conformer  shape                                                                      ΔE (kcal/mol)
1          C1-C2-O3-C4 180°; C2-O3-C4-C5 156°; C5-C6-S8-C9 70°; C6-S8-C9-C10 178°     0.00
2          C1-C2-O3-C4 -158°; C2-O3-C4-C5 179°; C5-C6-S8-C9 -144°; C6-S8-C9-C10 177°  0.32
3          C1-C2-O3-C4 180°; C2-O3-C4-C5 -81°; C5-C6-S8-C9 -141°; C6-S8-C9-C10 1°     0.45
4          C1-C2-O3-C4 -164°; C2-O3-C4-C5 173°; C5-C6-S8-C9 -144°; C6-S8-C9-C10 -16°  0.58
5          C1-C2-O3-C4 -69°; C2-O3-C4-C5 174°; C5-C6-S8-C9 72°; C6-S8-C9-C10 174°     0.98

CP(C)/C=C/C=C/C=C/c1ccccc1

conformer  shape                                                                        ΔE (kcal/mol)
1          C1-P2-C4-C5 -131°; C4-C5-C6-C7 -180°; C6-C7-C8-C9 -180°; C8-C9-C10-C11 179°  0.00
2          C1-P2-C4-C5 122°; C4-C5-C6-C7 179°; C6-C7-C8-C9 180°; C8-C9-C10-C11 -1°      0.23
3          C1-P2-C4-C5 126°; C4-C5-C6-C7 23°; C6-C7-C8-C9 -179°; C8-C9-C10-C11 4°       3.06
4          C1-P2-C4-C5 -21°; C4-C5-C6-C7 -179°; C6-C7-C8-C9 29°; C8-C9-C10-C11 17°      3.58

CP(C)/C=C/C=C\C=C/c1ccccc1

conformer  shape                                                                       ΔE (kcal/mol)
1          C1-P2-C4-C5 -131°; C4-C5-C6-C7 180°; C6-C7-C8-C9 -170°; C8-C9-C10-C11 39°   0.00
2          C1-P2-C4-C5 -127°; C4-C5-C6-C7 -179°; C6-C7-C8-C9 -175°; C8-C9-C10-C11 40°  0.02
3          C1-P2-C4-C5 -18°; C4-C5-C6-C7 -170°; C6-C7-C8-C9 48°; C8-C9-C10-C11 22°     1.07
4          C1-P2-C4-C5 15°; C4-C5-C6-C7 169°; C6-C7-C8-C9 -48°; C8-C9-C10-C11 159°     1.07
5          C1-P2-C4-C5 141°; C4-C5-C6-C7 -169°; C6-C7-C8-C9 49°; C8-C9-C10-C11 39°     1.90

CCC(=O)/C=C\CS(C)(=O)=O

conformer  shape                                                                   ΔE (kcal/mol)
1          C1-C2-C3-O4 -2°; C2-C3-C5-C6 -161°; C5-C6-C7-S8 -108°; C6-C7-S8-C9 69°  0.00
2          C1-C2-C3-O4 -98°; C2-C3-C5-C6 166°; C5-C6-C7-S8 107°; C6-C7-S8-C9 -70°  1.11

COc1ccc(/C=C\OCc2ccco2)cc1

conformer  shape                                                                                            ΔE (kcal/mol)
1          C1-O2-C3-C4 180°; C5-C6-C7-C8 -177°; C7-C8-O9-C10 172°; C8-O9-C10-C11 -69°; O9-C10-C11-C12 109°  0.00
2          C1-O2-C3-C4 179°; C5-C6-C7-C8 -177°; C7-C8-O9-C10 166°; C8-O9-C10-C11 -70°; O9-C10-C11-C12 110°  0.02
3          C1-O2-C3-C4 179°; C5-C6-C7-C8 0°; C7-C8-O9-C10 -166°; C8-O9-C10-C11 71°; O9-C10-C11-C12 -106°    0.07
4          C1-O2-C3-C4 180°; C5-C6-C7-C8 -178°; C7-C8-O9-C10 160°; C8-O9-C10-C11 -72°; O9-C10-C11-C12 108°  0.07
5          C1-O2-C3-C4 -179°; C5-C6-C7-C8 2°; C7-C8-O9-C10 -175°; C8-O9-C10-C11 77°; O9-C10-C11-C12 99°     0.19